Reaction enthalpies from bond strengths (calculated, isolated molecules, 298.15 K, bond dissociation enthalpies in kJ/mol, ±2 kJ/mol)

C(=CC1CC1)C1CCC1 + Cl -> ClC1CC1 + C=CC1CCC1; broken C-C in C(=CC1CC1)C1CCC1 461, Cl-H in Cl 431; formed C-Cl in ClC1CC1 384, C-H in C=CC1CCC1 465; ΔH 892 - 849 = 43 kJ/mol

C=CC1CC1C(C)=O + Br -> CC(=O)C1CC1Br + C=C; broken C-C in C=CC1CC1C(C)=O 462, Br-H in Br 365; formed C-Br in CC(=O)C1CC1Br 325, C-H in C=C 462; ΔH 827 - 787 = 40 kJ/mol

C=CC1CC1C(C)C + ClCl -> C=CCl + CC(C)C1CC1Cl; broken C-C in C=CC1CC1C(C)C 460, Cl-Cl in ClCl 242; formed C-Cl in C=CCl 396, C-Cl in CC(C)C1CC1Cl 385; ΔH 702 - 781 = -79 kJ/mol

C=CC1CC1C=CCC + Br -> CBr + C=CC1CC1C=CC; broken C-C in C=CC1CC1C=CCC 309, Br-H in Br 365; formed C-Br in CBr 294, C-H in C=CC1CC1C=CC 361; ΔH 674 - 655 = 19 kJ/mol

C=CC1CC1OC + C -> C=CC1CC1C + CO; broken C-O in C=CC1CC1OC 393, C-H in C 438; formed C-C in C=CC1CC1C 407, O-H in CO 438; ΔH 831 - 845 = -14 kJ/mol

C=CC1CC1OC(C)=O + BrBr -> CC(=O)OBr + C=CC1CC1Br; broken O-C in C=CC1CC1OC(C)=O 399, Br-Br in BrBr 192; formed O-Br in CC(=O)OBr 178, C-Br in C=CC1CC1Br 320; ΔH 591 - 498 = 93 kJ/mol

C=CC1CC1[N+](=O)[O-] + CCl -> C=CC + O=[N+]([O-])C1CC1Cl; broken C-C in C=CC1CC1[N+](=O)[O-] 462, C-Cl in CCl 350; formed C-C in C=CC 423, C-Cl in O=[N+]([O-])C1CC1Cl 377; ΔH 812 - 800 = 12 kJ/mol